## Enthalpies of isomers, computed (gas phase, 298.15 K, ±0.011 eV)

### C6H12OS

isomer: relative enthalpy (eV)
CO[C@@H]1CCS[C@@H]1C: 0.032
CO[C@@H]1CCS[C@H]1C: 0.000

### C13H26B2O7S

C[C@H]1CC[C@@H](S(=O)(=O)[C@@]2(B(O)O)CCO[C@@H](B(O)O)CC2)CC1: 0.470
C[C@H]1CC[C@H](S(=O)(=O)[C@@]2(B(O)O)CCO[C@H](B(O)O)CC2)CC1: 0.185
C[C@H]1CC[C@H](S(=O)(=O)[C@@]2(B(O)O)CCO[C@@H](B(O)O)CC2)CC1: 0.166
C[C@H]1CC[C@@H](S(=O)(=O)[C@@]2(B(O)O)CCO[C@H](B(O)O)CC2)CC1: 0.000